**Calculated conformers (gas phase, atoms numbered as in the SMILES, hydrogens last, from a machine-learned potential, ±0.4 kJ/mol)**

**C=CCCC(=S)OCc1cccs1**

| conformer | shape | energy above the lowest (kJ/mol) |
| --- | --- | --- |
| 1 | C1-C2-C3-C4 116°; C2-C3-C4-C5 -59°; C3-C4-C5-S6 -77°; C4-C5-O7-C8 -174°; C5-O7-C8-C9 89° | 0.00 |
| 2 | C1-C2-C3-C4 117°; C2-C3-C4-C5 -59°; C3-C4-C5-S6 -77°; C4-C5-O7-C8 -174°; C5-O7-C8-C9 178° | 2.94 |
| 3 | C1-C2-C3-C4 117°; C2-C3-C4-C5 176°; C3-C4-C5-S6 96°; C4-C5-O7-C8 172°; C5-O7-C8-C9 -85° | 3.96 |
| 4 | C1-C2-C3-C4 -117°; C2-C3-C4-C5 -177°; C3-C4-C5-S6 103°; C4-C5-O7-C8 177°; C5-O7-C8-C9 -178° | 4.74 |
| 5 | C1-C2-C3-C4 -116°; C2-C3-C4-C5 -178°; C3-C4-C5-S6 -98°; C4-C5-O7-C8 -178°; C5-O7-C8-C9 -180° | 5.04 |

**C=CCCC(=S)OCc1ccncc1**

| conformer | shape | energy above the lowest (kJ/mol) |
| --- | --- | --- |
| 1 | C1-C2-C3-C4 115°; C2-C3-C4-C5 -58°; C3-C4-C5-S6 -70°; C4-C5-O7-C8 -171°; C5-O7-C8-C9 88° | 0.00 |
| 2 | C1-C2-C3-C4 -118°; C2-C3-C4-C5 57°; C3-C4-C5-S6 -122°; C4-C5-O7-C8 -177°; C5-O7-C8-C9 -179° | 2.96 |
| 3 | C1-C2-C3-C4 -119°; C2-C3-C4-C5 -179°; C3-C4-C5-S6 89°; C4-C5-O7-C8 174°; C5-O7-C8-C9 -79° | 3.60 |
| 4 | C1-C2-C3-C4 -116°; C2-C3-C4-C5 -177°; C3-C4-C5-S6 -101°; C4-C5-O7-C8 -177°; C5-O7-C8-C9 177° | 4.48 |
| 5 | C1-C2-C3-C4 -116°; C2-C3-C4-C5 -177°; C3-C4-C5-S6 -100°; C4-C5-O7-C8 -177°; C5-O7-C8-C9 179° | 4.90 |

**C=CCCOC(=S)CC1CC1**

| conformer | shape | energy above the lowest (kJ/mol) |
| --- | --- | --- |
| 1 | C1-C2-C3-C4 -119°; C2-C3-C4-O5 66°; C3-C4-O5-C6 -174°; C4-O5-C6-S7 -1°; O5-C6-C8-C9 -66° | 0.00 |
| 2 | C1-C2-C3-C4 119°; C2-C3-C4-O5 64°; C3-C4-O5-C6 -177°; C4-O5-C6-S7 -1°; O5-C6-C8-C9 -66° | 0.39 |
| 3 | C1-C2-C3-C4 120°; C2-C3-C4-O5 65°; C3-C4-O5-C6 -178°; C4-O5-C6-S7 -1°; O5-C6-C8-C9 -86° | 0.58 |
| 4 | C1-C2-C3-C4 -121°; C2-C3-C4-O5 65°; C3-C4-O5-C6 -178°; C4-O5-C6-S7 0°; O5-C6-C8-C9 72° | 0.92 |
| 5 | C1-C2-C3-C4 2°; C2-C3-C4-O5 -70°; C3-C4-O5-C6 175°; C4-O5-C6-S7 1°; O5-C6-C8-C9 84° | 0.99 |

**C=CCCOC(=S)CC=C**

| conformer | shape | energy above the lowest (kJ/mol) |
| --- | --- | --- |
| 1 | C1-C2-C3-C4 117°; C2-C3-C4-O5 -59°; C3-C4-O5-C6 -83°; C4-O5-C6-S7 -4°; O5-C6-C8-C9 -73° | 0.00 |
| 2 | C1-C2-C3-C4 -120°; C2-C3-C4-O5 64°; C3-C4-O5-C6 -178°; C4-O5-C6-S7 -2°; O5-C6-C8-C9 -66° | 0.07 |
| 3 | C1-C2-C3-C4 -118°; C2-C3-C4-O5 -63°; C3-C4-O5-C6 179°; C4-O5-C6-S7 0°; O5-C6-C8-C9 -67° | 0.89 |
| 4 | C1-C2-C3-C4 -120°; C2-C3-C4-O5 -64°; C3-C4-O5-C6 -179°; C4-O5-C6-S7 -2°; O5-C6-C8-C9 -85° | 1.13 |
| 5 | C1-C2-C3-C4 0°; C2-C3-C4-O5 -69°; C3-C4-O5-C6 172°; C4-O5-C6-S7 2°; O5-C6-C8-C9 64° | 1.15 |

**C=CCCOC(=S)CCCO**

| conformer | shape | energy above the lowest (kJ/mol) |
| --- | --- | --- |
| 1 | C1-C2-C3-C4 -118°; C2-C3-C4-O5 -63°; C3-C4-O5-C6 178°; C4-O5-C6-S7 1°; O5-C6-C8-C9 79° | 0.00 |
| 2 | C1-C2-C3-C4 -115°; C2-C3-C4-O5 -63°; C3-C4-O5-C6 176°; C4-O5-C6-S7 1°; O5-C6-C8-C9 77° | 0.06 |
| 3 | C1-C2-C3-C4 1°; C2-C3-C4-O5 180°; C3-C4-O5-C6 -179°; C4-O5-C6-S7 -1°; O5-C6-C8-C9 -79° | 1.97 |
| 4 | C1-C2-C3-C4 -123°; C2-C3-C4-O5 -66°; C3-C4-O5-C6 178°; C4-O5-C6-S7 2°; O5-C6-C8-C9 65° | 5.05 |
| 5 | C1-C2-C3-C4 121°; C2-C3-C4-O5 -65°; C3-C4-O5-C6 165°; C4-O5-C6-S7 5°; O5-C6-C8-C9 42° | 6.55 |

**C=CCCOC(=S)CCN**

| conformer | shape | energy above the lowest (kJ/mol) |
| --- | --- | --- |
| 1 | C1-C2-C3-C4 -117°; C2-C3-C4-O5 66°; C3-C4-O5-C6 -175°; C4-O5-C6-S7 0°; O5-C6-C8-C9 -71° | 0.00 |
| 2 | C1-C2-C3-C4 -119°; C2-C3-C4-O5 -64°; C3-C4-O5-C6 179°; C4-O5-C6-S7 1°; O5-C6-C8-C9 -83° | 0.15 |
| 3 | C1-C2-C3-C4 118°; C2-C3-C4-O5 63°; C3-C4-O5-C6 -176°; C4-O5-C6-S7 0°; O5-C6-C8-C9 -65° | 0.18 |
| 4 | C1-C2-C3-C4 -118°; C2-C3-C4-O5 65°; C3-C4-O5-C6 -174°; C4-O5-C6-S7 -1°; O5-C6-C8-C9 -77° | 2.08 |
| 5 | C1-C2-C3-C4 -117°; C2-C3-C4-O5 -177°; C3-C4-O5-C6 180°; C4-O5-C6-S7 -1°; O5-C6-C8-C9 -81° | 3.81 |